Reaction thermochemistry, calculated (isolated molecules, 298.15 K, from a machine-learned potential, ±3 kJ/mol)

| reaction | type | heat of reaction (kJ/mol) |
| --- | --- | --- |
| NCC1CC(Br)CCC1=O + C#N → N#CC1(O)CCC(Br)CC1CN | addition of hydrogen cyanide to the carbonyl group | -64.7 |
| NCC1CC(Br)CCC1=O + ClCl → NCC1(Cl)CC(Br)CCC1=O + Cl | chlorination of a saturated carbon | -126.0 |
| NCC1CC(Br)CCC1=O + CO → COC1(O)CCC(Br)CC1CN | addition of methanol to the carbonyl group | -53.4 |
| NCC1CC(Br)CCC1=O + Cl → NCC1CC(Cl)CCC1=O + Br | exchange of bromine for chlorine | 7.9 |
| NCC1CC(Br)CCC1=O + [H][H] → NCC1CC(Br)CCC1O | hydrogenation of the C=O bond | -61.8 |
| NCC1CC(Br)CCC1=O + O → NCC1CC(Br)CCC1(O)O | hydration of the carbonyl group | -41.1 |
| NCC1CC(Br)CCC1=O + CN → CN=C1CCC(Br)CC1CN + O | imine formation with methylamine | 0.9 |
| NCC1CC(Br)CCC1=O → NCC1C=CCCC1=O + Br | loss of hydrogen bromide | 77.5 |